Isomers, computed (gas phase, 298.15 K)

C9H13N (±0.8 kJ/mol):

isomer: ΔH relative to the lowest isomer listed (kJ/mol)
- C=C[C@@H]1CCCC[C@H]1C#N: 2
- C=C[C@@H]1CCCC[C@@H]1C#N: 0

C14H14O2 (±3 kJ/mol):

- C(=C/Oc1ccccc1)/C=C/C=C/[C@@H]1CO1: 228
- CC#CCOC(=O)/C=C/Cc1ccccc1: 128
- COc1ccc([C@H]2C=C[C@H](C=O)C=C2)cc1: 95
- Cc1ccc(/C=C\OCc2ccco2)cc1: 87
- COc1cccc(OCc2ccccc2)c1: 19
- COc1ccc(-c2ccc(OC)cc2)cc1: 11
- COc1ccc(-c2cccc(OC)c2)cc1: 10
- O=C(O)/C=C/C=C/C=C/Cc1ccccc1: 0